Calculated weakest bonds of unstable molecules (gas phase, 298.15 K, from a machine-learned potential, ±0.5 kcal/mol)

molecule: weakest bond | bond dissociation enthalpy (kcal/mol)
- CC(C)(C)C=CN[N+](=O)[O-]: N-N | 34.7
- O=C1CC(O)CN1[N+](=O)[O-]: N-N | 46.2
- O=[N+]([O-])OCCc1ccncc1: N-O | 41.1
- COOc1ccc(C(C)C)cc1: O-O | 16.1
- CCC=CCN[N+](=O)[O-]: N-N | 51.4
- CCCCOOC: O-O | 38.2